## Computed conformers (isolated molecules, atoms numbered as in the SMILES, hydrogens last, ±0.1 kcal/mol)

### c1coc([C@H]2C[C@@H]2c2ccncc2)c1

conformer: shape, ΔE (kcal/mol)
1: O3-C4-C5-C6 -31°; C6-C7-C8-C9 -149°, 0.00
2: O3-C4-C5-C6 139°; C6-C7-C8-C9 51°, 1.65

### c1csc([C@H]2C[C@H]2c2ccncc2)c1

1: S3-C4-C5-C6 -173°; C6-C7-C8-C9 -33°, 0.00
2: S3-C4-C5-C6 4°; C6-C7-C8-C9 -29°, 0.32

### c1csc([C@H]2C[C@@H]2c2ccncc2)c1

1: S3-C4-C5-C6 -137°; C6-C7-C8-C9 -126°, 0.00
2: S3-C4-C5-C6 78°; C6-C7-C8-C9 -134°, 0.01

### C#C[C@@H]1CC[C@H](Br)CC1

1: C2 on C3 axial; Br7 on C6 equatorial, 0.00
2: differs in other angles, 6.28
3: differs in other angles, 6.67

### C#C[C@@H]1CC[C@H](C(C)=O)CC1

1: C5-C6-C7-C8 180°; C2 on C3 axial; C7 on C6 equatorial, 0.00
2: C5-C6-C7-C8 -80°; C2 on C3 axial; C7 on C6 equatorial, 0.23
3: C5-C6-C7-C8 48°; C2 on C3 equatorial; C7 on C6 axial, 0.27
4: C5-C6-C7-C8 171°, 5.24

### C#C[C@@H]1CC[C@@H](CN)CC1

1: C5-C6-C7-N8 -63°; C6-C7-N8-H20 73°; C2 on C3 equatorial; C7 on C6 equatorial, 0.00
2: C5-C6-C7-N8 -62°; C6-C7-N8-H20 -56°; C2 on C3 equatorial; C7 on C6 equatorial, 0.01
3: C5-C6-C7-N8 63°; C6-C7-N8-H20 -60°; C2 on C3 equatorial; C7 on C6 equatorial, 0.59
4: C5-C6-C7-N8 -176°; C6-C7-N8-H20 65°; C2 on C3 axial; C7 on C6 axial, 1.58
5: C5-C6-C7-N8 -174°; C6-C7-N8-H20 -63°; C2 on C3 axial; C7 on C6 axial, 1.83